Conformers of CC(=O)Nc1cc(/N=N/c2ccoc2C)sc1C(=O)O, calculated (gas phase, atoms numbered as in the SMILES, hydrogens last, ±0.4 kJ/mol)

conformer: shape, ΔE (kJ/mol)
1: C1-C2-N4-C5 -178°; C2-N4-C5-C6 1°; C6-C7-N8-N9 1°; N8-N9-C10-C11 1°; S16-C17-C18-O19 -180°; hydrogen bond N4-H···O19 1.96 Å, 0.00
2: C1-C2-N4-C5 -179°; C2-N4-C5-C6 0°; C6-C7-N8-N9 1°; N8-N9-C10-C11 0°; S16-C17-C18-O19 180°; hydrogen bond N4-H···O19 1.96 Å, 0.08
3: C1-C2-N4-C5 -178°; C2-N4-C5-C6 1°; C6-C7-N8-N9 -180°; N8-N9-C10-C11 0°; S16-C17-C18-O19 0°, 3.85
4: C1-C2-N4-C5 -177°; C2-N4-C5-C6 -1°; C6-C7-N8-N9 5°; N8-N9-C10-C11 -174°; S16-C17-C18-O19 -180°; hydrogen bond N4-H···O19 1.96 Å, 13.67
5: C1-C2-N4-C5 177°; C2-N4-C5-C6 0°; C6-C7-N8-N9 -3°; N8-N9-C10-C11 -1°; S16-C17-C18-O19 0°, 13.92